Isomers (computed, isolated molecules, 298.15 K):

C9H15NO2 (±2 kJ/mol)

isomer	ΔH relative to the lowest isomer listed (kJ/mol)
CC(C)CC(=O)/C=C\CC(N)=O	0
CC(C)C/C=C/C(=O)CC(N)=O	0
CCC/C=C/C(=O)CNC(C)=O	20
CCCC(=O)/C=C\CNC(C)=O	29
C=C[C@@H](NC(C)=O)O/C=C\CC	115
C=C(C)/C(O)=C/C(=O)CN(C)C	119
CC(=O)CC(=O)/C=C/CN(C)C	132
CC(=O)C/C=C\C(=O)CN(C)C	138
CC(=O)NCO/C=C\C1CCC1	142
C=C(C)CC(=O)C(=O)CN(C)C	161
C=CCCC(=O)C(=O)CN(C)C	173
C=C[C@@H](O/C=C/C(C)=O)N(C)C	200

C11H19FN8O2S (±1.4 kJ/mol)

isomer	ΔH relative to the lowest isomer listed (kJ/mol)
CN(C)[C@@H]1N[C@H](Cc2nsc(F)n2)N[C@@H]2NC[C@@H]([N+](=O)[O-])[C@@]21N	0
CN(C)[C@@H]1N[C@@H](Cc2nsc(F)n2)N[C@H]2NC[C@H]([N+](=O)[O-])[C@]21N	7
CN(C)[C@@H]1N[C@@H](Cc2nsc(F)n2)N[C@@H]2NC[C@@H]([N+](=O)[O-])[C@@]21N	13
CN(C)[C@@H]1N[C@@H](Cc2nsc(F)n2)N[C@H]2NC[C@H]([N+](=O)[O-])[C@@]21N	37

C9H11NO2S (±2 kJ/mol)

isomer	ΔH relative to the lowest isomer listed (kJ/mol)
O=C(CS)Nc1cccc(CO)c1	0
c1noc2c1[C@@H]1SCCC[C@H]1OC2	185

C9H18O (±1.9 kJ/mol)

isomer	ΔH relative to the lowest isomer listed (kJ/mol)
CC[C@H]1CC[C@H](CO)CC1	0
CC(C)[C@@H]1CC[C@@H](CO)C1	17
CC(C)C[C@@H](C=O)C(C)C	23
CC(C)[C@@H]1CCCCOC1	59
COCCCCCC1CC1	157

C11H7FN2O2 (±1.1 kJ/mol)

isomer	ΔH relative to the lowest isomer listed (kJ/mol)
N#Cc1ccc([C@@H]2C(=O)NC(=O)[C@H]2F)cc1	0
N#Cc1ccc([C@@H]2C(=O)NC(=O)[C@@H]2F)cc1	5

C12H22O3 (±1 kJ/mol)

isomer	ΔH relative to the lowest isomer listed (kJ/mol)
C[C@@H]1CC[C@@]2(CCO)CCOC[C@@]2(O)C1	0
C[C@@H]1CC[C@@]2(CCO)CCOC[C@]2(O)C1	10
C[C@@H]1CC[C@]2(CCO)CCOC[C@]2(O)C1	30
C[C@@H]1CC[C@]2(CCO)CCOC[C@@]2(O)C1	34

C12H19F3N2O (±3 kJ/mol)

isomer	ΔH relative to the lowest isomer listed (kJ/mol)
CC(=O)N[C@@H]1CC[C@H]2C[C@@H](C(F)(F)F)NC[C@@H]2C1	0
FC(F)(F)O[C@@H]1CCC[C@@H]2[C@@H]3NCC[C@@H]3CN[C@H]21	88
FC(F)(F)O[C@@H]1C[C@@H]2CCNC[C@H]2[C@@H]2NCC[C@H]21	96
CCO[C@@](C)(CC(F)(F)F)[C@@H]1CCN[C@@H](C#N)C1	149
CCO/N=C/N1CC[C@@H]2CCCC[C@@]21C(F)(F)F	249
N[C@@H]1C[C@@H](C(F)(F)F)[C@H]2[C@@H]3CN[C@@H]3[C@@]2(CCO)C1	258

C11H14O (±0.9 kJ/mol)

isomer	ΔH relative to the lowest isomer listed (kJ/mol)
CC#CCC(=O)/C=C/C1CCC1	0
CC#CCC(=O)/C=C\C1CCC1	8